Conformers (computed, isolated molecules, atoms numbered as in the SMILES, hydrogens last, ±0.1 kcal/mol):

CC(=O)Oc1ccc(C(N)=O)nn1:

conformer: shape | energy above the lowest (kcal/mol)
1: C1-C2-O4-C5 -179°; C2-O4-C5-C6 -57°; C7-C8-C9-N10 179°; C8-C9-N10-H19 0° | 0.00
2: C1-C2-O4-C5 31°; C2-O4-C5-C6 -149°; C7-C8-C9-N10 -180°; C8-C9-N10-H19 1° | 2.93

CC(=O)Oc1ccc(CN)nn1:

1: C1-C2-O4-C5 -179°; C2-O4-C5-C6 -64°; C7-C8-C9-N10 36°; C8-C9-N10-H20 74° | 0.00
2: C1-C2-O4-C5 -179°; C2-O4-C5-C6 -60°; C7-C8-C9-N10 -42°; C8-C9-N10-H20 -73° | 0.00
3: C1-C2-O4-C5 179°; C2-O4-C5-C6 60°; C7-C8-C9-N10 -167°; C8-C9-N10-H20 64° | 0.57
4: C1-C2-O4-C5 -180°; C2-O4-C5-C6 -62°; C7-C8-C9-N10 130°; C8-C9-N10-H20 -62° | 0.57
5: C1-C2-O4-C5 -26°; C2-O4-C5-C6 144°; C7-C8-C9-N10 42°; C8-C9-N10-H20 72° | 2.68

CC(=O)Oc1ccc(Cl)nn1:

1: C1-C2-O4-C5 -177°; C2-O4-C5-C6 -58° | 0.00
2: C1-C2-O4-C5 29°; C2-O4-C5-C6 -148° | 3.12

CC(=O)Oc1ccc(O)nn1:

1: C1-C2-O4-C5 -178°; C2-O4-C5-C6 -61°; C7-C8-O9-H17 -180° | 0.00
2: C1-C2-O4-C5 22°; C2-O4-C5-C6 -139°; C7-C8-O9-H17 -179° | 3.22
3: C1-C2-O4-C5 -179°; C2-O4-C5-C6 -60°; C7-C8-O9-H17 1° | 6.10

CC(=O)Oc1ccc([N+](=O)[O-])nn1:

1: C1-C2-O4-C5 178°; C2-O4-C5-C6 53°; C7-C8-N9-O10 4° | 0.00
2: C1-C2-O4-C5 37°; C2-O4-C5-C6 -155°; C7-C8-N9-O10 179° | 3.10

CC(=O)c1ccc(C(C)=O)nn1:

1: C1-C2-C4-C5 -180°; C6-C7-C8-C9 -180° | 0.00
2: C1-C2-C4-C5 -180°; C6-C7-C8-C9 0° | 6.83